Torsional energies of C#CCCN=O (calculated, gas phase, the rest relaxed at each angle, atoms numbered as in the SMILES, hydrogens last, ±0.4 kJ/mol)

| C2-C3-C4-N5 angle (degrees) | energy (kJ/mol) |
| --- | --- |
| 0 | 22 |
| 30 | 12 |
| 60 | 1 |
| 90 | 4 |
| 120 | 11 |
| 150 | 4 |
| 180 | 0 |
| 210 | 4 |
| 240 | 11 |
| 270 | 4 |
| 300 | 1 |
| 330 | 12 |